Calculated geometry (isolated molecules, Å, at the energy minimum):

28
C12H15N
H -3.936 0.706 -2.214
H -2.199 1.240 -2.132
C -2.578 -0.740 -1.206
C 0.442 0.382 0.963
C -0.744 0.348 0.102
H 2.261 2.647 2.745
H 0.306 2.499 1.264
H 2.859 -1.572 2.352
H -1.126 1.319 -0.194
C 1.967 1.689 2.336
H 0.922 -1.716 0.870
C 1.194 -0.755 1.284
C 2.297 -0.677 2.117
H -3.434 -1.263 -0.797
C -2.902 0.420 -2.106
C -1.078 -0.952 -3.349
H 4.452 -0.123 3.430
C 2.700 0.548 2.658
H -3.202 -1.476 -3.183
H -1.052 -1.723 -0.001
C -1.393 -0.744 -0.321
H -1.111 -0.582 -4.374
C -2.437 -0.875 -2.709
C 0.862 1.600 1.501
H 4.222 1.514 3.586
H -0.710 -1.978 -3.373
N 3.776 0.613 3.546
H -0.357 -0.352 -2.796
SMILES: C[C@@H]1C[C@@H]1/C=C/c1ccc(N)cc1

28
C12H15N
H 1.871 -3.521 -1.145
C 0.593 -1.999 -2.110
H 0.421 -2.924 0.732
H -1.539 -2.306 -2.117
H -0.307 3.184 3.262
H -0.603 0.493 -0.863
H -0.083 0.741 3.373
N -0.646 4.628 1.057
C -0.509 1.076 0.043
H 1.483 -0.476 -0.787
H -0.830 2.932 -0.979
H -0.512 -1.463 2.298
H -0.626 -3.616 -1.379
C -0.283 0.425 1.261
C 1.090 -1.483 -0.771
C -0.572 3.235 1.131
H -0.635 -3.434 -3.131
C 1.879 -2.513 -1.539
H -1.150 4.972 0.257
C -0.139 -1.032 1.376
H 0.693 -1.292 -2.924
C -0.650 2.454 -0.024
H -0.963 5.069 1.904
C 0.421 -1.868 0.487
C -0.619 -2.887 -2.188
C -0.366 2.596 2.355
H 2.811 -2.209 -1.990
C -0.235 1.217 2.413
SMILES: C[C@@H]1C[C@@H]1/C=C\c1ccc(N)cc1